Geometry and vibrations of C[S@@](=O)c1ccnc(C(=O)O)n1, C6H6N2O3S (computed, isolated molecules, Å, at the energy minimum):

18
C[S@@](=O)c1ccnc(C(=O)O)n1
H -2.471 -0.809 0.646
O 1.202 1.636 -3.285
C -1.829 0.309 -1.111
H 1.802 -0.220 2.072
O 2.731 0.786 -1.901
O -1.319 -1.860 2.537
N 0.711 -0.284 -0.298
C -0.340 -0.703 0.395
S -0.019 -1.727 1.843
H 0.316 0.379 2.896
C 0.425 0.433 -1.379
H 0.231 1.640 -3.288
H -2.813 0.568 -1.475
N -0.791 0.749 -1.827
H 1.282 -0.934 3.630
C -1.655 -0.442 0.042
C 0.952 -0.481 2.700
C 1.587 0.959 -2.199

Frequencies (harmonic, cm-1): 53, 65, 116, 133, 162, 222, 235, 262, 312, 349, 408, 416, 457, 545, 569, 678, 692, 711, 713, 743, 836, 851, 886, 958, 981, 1010, 1017, 1097, 1127, 1168, 1192, 1238, 1294, 1328, 1370, 1450, 1455, 1460, 1470, 1595, 1610, 1857, 3049, 3161, 3167, 3195, 3226, 3656
Zero-point energy: 3.381 eV
Entropy at 298.15 K (vibrations below 60 cm^-1 counted as 60): 437.2 J/(mol K)
Rotational constants (GHz): 1.775, 0.503, 0.408